Vibrations of CC(=O)c1cnnc(C(C)=O)c1, C8H8N2O2, calculated (isolated molecules, harmonic):

Frequencies (harmonic, cm-1): 41, 49, 126, 130, 138, 165, 175, 240, 319, 367, 390, 406, 460, 510, 578, 595, 611, 650, 715, 764, 856, 942, 969, 982, 987, 1022, 1048, 1051, 1084, 1111, 1162, 1209, 1256, 1333, 1391, 1401, 1414, 1448, 1465, 1473, 1476, 1486, 1585, 1635, 1758, 1760, 3048, 3059, 3118, 3131, 3171, 3174, 3213, 3215
Zero-point energy: 94.2 kcal/mol
Entropy at 298.15 K (vibrations below 60 cm^-1 counted as 60): 442.2 J/(mol K)
Rotational constants (GHz): 1.903, 0.592, 0.454